## Electron affinities of radicals (computed, gas phase, 298.15 K, machine-learned potential, ±2 kJ/mol)

| radical | anion | electron affinity (kJ/mol) |
| --- | --- | --- |
| C=CC([CH]C(=O)O)C=O | C=CC(C=O)[CH-]C(=O)O | 220.3 |
| C=C[C](C=O)CC(=O)O | C=C[C-](C=O)CC(=O)O | 261.3 |
| C=CC(C=O)CC([O])=O | C=CC(C=O)CC(=O)[O-] | 362.2 |